Proton affinities of NCc1cnc[nH]1 (calculated, gas phase, 298.15 K, ±0.019 eV):

| ion formed | atom | proton affinity (eV) |
| --- | --- | --- |
| NCc1c[nH+]c[nH]1 | N | 10.106 |
| [NH3+]Cc1cnc[nH]1 | N | 9.214 |